# Tautomeric equilibria (calculated, gas phase, 298.15 K, ±0.5 kcal/mol)

tautomer A: tautomer B; ΔH (A to B) (kcal/mol); ΔG (A to B) (kcal/mol)
C=COC(=O)CS(C)=O: C=COC(O)=CS(C)=O; 13.9; 14.3
Oc1cccc(CCCl)c1: OC1=CC(=CCCl)CC=C1; 28.3; 28.0
Oc1cccc(CCCl)c1: O=C1C=C(CCCl)C=CC1; 17.7; 16.9
Oc1cccc(CCCl)c1: O=C1CC=CC(=CCCl)C1; 21.8; 21.4
Oc1cccc(CCCl)c1: O=C1C=CCC(=CCCl)C1; 22.9; 22.6